**Electron affinities of radicals, computed (gas phase, 298.15 K, from a machine-learned potential, ±0.5 kcal/mol)**

radical	anion	electron affinity (kcal/mol)
[NH]CCC=C=CCF	[NH-]CCC=C=CCF	26.6
C[C](CCO)C(=O)NCCc1ccccc1	C[C-](CCO)C(=O)NCCc1ccccc1	41.1
NC(O)([S])CC1CO1	NC(O)([S-])CC1CO1	62.8
NCCC([O])F	NCCC([O-])F	65.0
[C]#CCC(C)COC	[C-]#CCC(C)COC	68.6
CC(CCO)C(=O)[N]CCc1ccccc1	CC(CCO)C(=O)[N-]CCc1ccccc1	74.9